**Geometry (computed, gas phase, Å, at the energy minimum)**

**C=C/C=C(\B(O)O)C(=O)Cl, C5H6BClO3**

Rotational constants (GHz): 1.187, 0.959, 0.531

16
C=C/C=C(\B(O)O)C(=O)Cl
C 1.875 1.915 1.351
C 1.253 0.802 0.933
C 0.143 0.898 0.010
C -0.602 -0.117 -0.495
B -0.406 -1.654 -0.163
O -1.235 -2.613 -0.633
O 0.639 -2.035 0.626
C -1.709 0.205 -1.419
O -2.488 -0.587 -1.870
Cl -1.908 1.906 -1.922
H 1.559 2.893 1.011
H 2.707 1.871 2.038
H 1.569 -0.171 1.272
H -0.105 1.910 -0.292
H -1.931 -2.233 -1.185
H 0.640 -2.989 0.738

**C[Si](C)(C)c1cccc(CCC(=O)O)c1, C12H18O2Si**

Rotational constants (GHz): 0.765, 0.332, 0.274

33
C[Si](C)(C)c1cccc(CCC(=O)O)c1
C -2.904 -0.089 -1.847
Si -1.435 1.028 -1.557
C -1.817 2.208 -0.160
C -1.042 1.982 -3.114
C 0.043 -0.013 -1.066
C 1.195 -0.113 -1.852
C 2.275 -0.890 -1.443
C 2.222 -1.575 -0.236
C 1.088 -1.496 0.574
C 1.053 -2.197 1.907
C 1.690 -1.354 3.011
C 0.858 -0.152 3.367
O -0.339 -0.071 3.265
O 1.610 0.850 3.863
C 0.014 -0.720 0.144
H -3.791 0.491 -2.107
H -2.708 -0.790 -2.659
H -3.135 -0.671 -0.954
H -1.986 1.668 0.773
H -0.989 2.899 0.004
H -2.711 2.796 -0.374
H -0.185 2.641 -2.972
H -1.894 2.601 -3.401
H -0.823 1.316 -3.950
H 1.255 0.417 -2.795
H 3.157 -0.962 -2.065
H 3.063 -2.179 0.079
H 0.024 -2.423 2.185
H 1.595 -3.141 1.839
H 2.689 -1.023 2.733
H 1.789 -1.939 3.929
H 0.997 1.559 4.096
H -0.858 -0.660 0.786

**CC(C)(C)C[C@@H](Cl)c1ccncc1, C11H16ClN**

Rotational constants (GHz): 0.876, 0.535, 0.408

29
CC(C)(C)C[C@@H](Cl)c1ccncc1
C 2.249 0.747 -0.061
C 1.079 0.606 -1.033
C 1.479 1.205 -2.382
C 0.762 -0.875 -1.245
C -0.142 1.409 -0.545
C -0.586 1.201 0.899
Cl -1.829 2.457 1.281
C -1.164 -0.149 1.211
C -2.267 -0.649 0.525
C -2.724 -1.922 0.827
N -2.169 -2.716 1.750
C -1.123 -2.222 2.413
C -0.592 -0.956 2.185
H 2.048 0.245 0.887
H 2.466 1.796 0.145
H 3.146 0.295 -0.486
H 2.326 0.663 -2.804
H 1.764 2.253 -2.278
H 0.653 1.147 -3.092
H 0.548 -1.393 -0.312
H -0.098 -0.999 -1.906
H 1.617 -1.367 -1.711
H 0.091 2.472 -0.647
H -0.991 1.211 -1.204
H 0.231 1.411 1.584
H -2.770 -0.056 -0.226
H -3.578 -2.332 0.304
H -0.687 -2.868 3.164
H 0.260 -0.615 2.758

**CC(=O)CC(=O)Nc1cccc(C(N)=O)c1, C11H12N2O3**

Rotational constants (GHz): 1.275, 0.240, 0.204

28
CC(=O)CC(=O)Nc1cccc(C(N)=O)c1
C -4.111 0.402 -2.967
C -3.126 0.095 -1.875
O -3.055 -1.014 -1.382
C -2.265 1.259 -1.432
C -0.925 1.028 -0.743
O -0.105 1.930 -0.737
N -0.770 -0.180 -0.150
C 0.353 -0.653 0.551
C 0.390 -2.017 0.849
C 1.455 -2.546 1.563
C 2.496 -1.727 1.981
C 2.464 -0.370 1.675
C 3.622 0.465 2.131
N 3.741 1.695 1.559
O 4.405 0.068 2.974
C 1.392 0.175 0.969
H -3.567 0.531 -3.903
H -4.820 -0.412 -3.068
H -4.629 1.339 -2.764
H -2.072 1.918 -2.277
H -2.877 1.846 -0.739
H -1.522 -0.836 -0.322
H -0.419 -2.656 0.520
H 1.471 -3.602 1.789
H 3.335 -2.113 2.540
H 4.570 2.214 1.782
H 3.238 1.933 0.726
H 1.330 1.228 0.751

**COCSSCCO, C4H10O2S2**

Rotational constants (GHz): 1.781, 1.171, 0.930

18
COCSSCCO
C -1.083 2.424 0.350
O 0.058 1.584 0.441
C -0.001 0.673 1.487
S -1.279 -0.655 1.294
S -1.392 -0.918 -0.713
C -0.042 -2.058 -1.120
C 1.333 -1.528 -0.756
O 1.619 -0.273 -1.323
H -0.893 3.116 -0.463
H -1.981 1.844 0.141
H -1.217 2.978 1.282
H 0.981 0.216 1.557
H -0.261 1.151 2.437
H -0.225 -3.020 -0.642
H -0.129 -2.174 -2.202
H 2.084 -2.219 -1.138
H 1.431 -1.513 0.335
H 0.995 0.374 -0.969

**CC(C)(C)[C@@H](C#N)NC(=O)c1ccccc1, C13H16N2O**

Rotational constants (GHz): 1.101, 0.267, 0.263

32
CC(C)(C)[C@@H](C#N)NC(=O)c1ccccc1
C 1.619 2.342 -2.608
C 0.590 1.639 -1.726
C -0.133 0.567 -2.537
C -0.413 2.650 -1.182
C 1.338 0.941 -0.565
C 2.124 1.907 0.220
N 2.704 2.689 0.843
N 0.468 0.211 0.334
C 0.460 -1.156 0.337
O 1.118 -1.810 -0.452
C -0.415 -1.794 1.366
C -0.119 -3.105 1.736
C -0.891 -3.749 2.692
C -1.973 -3.095 3.273
C -2.284 -1.794 2.893
C -1.506 -1.143 1.943
H 2.148 3.124 -2.063
H 2.353 1.633 -2.993
H 1.119 2.803 -3.460
H -0.875 0.046 -1.933
H 0.567 -0.174 -2.923
H -0.646 1.031 -3.378
H 0.078 3.420 -0.586
H -0.926 3.142 -2.009
H -1.171 2.161 -0.569
H 2.024 0.205 -0.989
H 0.066 0.697 1.115
H 0.717 -3.598 1.262
H -0.652 -4.762 2.983
H -2.576 -3.599 4.014
H -3.134 -1.290 3.328
H -1.778 -0.142 1.634